Computed geometry (isolated molecules, Å, at the energy minimum)

39
C14H18F2N2O2S
H -2.570 -0.592 -0.387
H 1.412 0.843 1.166
H -0.747 -1.729 1.788
C 1.312 0.423 -5.118
H -2.547 -2.262 0.187
H 0.977 1.856 3.793
C -1.035 2.152 2.992
H 0.936 2.848 2.353
H 1.026 -0.133 2.572
O 1.257 -2.804 1.149
C -1.620 0.798 2.593
N 1.906 -2.336 -0.976
F 1.919 1.615 -5.342
F -0.032 0.644 -5.117
H 3.262 1.305 -3.033
H -3.281 1.479 1.400
H 0.583 -2.051 -3.557
S -3.623 -0.880 1.754
C 1.968 -1.424 -2.012
C 1.742 -0.126 -3.809
C 1.039 -2.200 0.119
H 1.529 -0.229 -5.963
C 2.657 0.420 -2.971
H -1.462 0.083 3.408
H -3.722 1.070 3.061
H -0.078 -0.886 -0.965
C 1.298 -1.338 -3.188
C 0.682 0.704 1.961
N -0.038 -1.404 -0.103
C -3.087 0.785 2.222
C -0.716 0.388 1.431
C 0.492 1.974 2.826
O 2.803 -0.345 -1.864
H 2.756 -2.810 -0.714
H -0.941 1.060 0.589
C -2.386 -1.227 0.484
C -0.950 -1.040 0.968
H -1.319 2.454 3.999
H -1.406 2.916 2.304
SMILES: O=C(Nc1cc(C(F)F)co1)N[C@@H]1CSC[C@@H]2CCC[C@H]21

39
C14H18F2N2O2S
C 0.650 0.391 -2.201
S -1.122 -1.424 1.443
C -3.422 2.127 -1.478
H 0.781 -1.922 2.798
F -4.415 1.984 0.630
C -3.547 1.526 -2.686
C 0.787 -1.406 -0.561
C 2.851 -1.913 0.913
C -4.527 2.569 -0.593
H 3.202 0.846 2.057
H 2.429 -0.128 -0.187
H -4.560 3.646 -0.433
H 2.461 0.193 3.512
H -0.034 -0.441 3.289
H 0.894 0.799 1.417
F -5.721 2.191 -1.117
H -4.401 1.241 -3.271
H 3.622 -2.127 0.175
N 0.065 -0.328 -1.214
O -2.329 1.262 -3.214
H -1.528 2.715 -0.393
N -0.065 1.524 -2.615
H 4.494 -1.119 2.133
C -1.400 1.729 -2.321
C 3.427 -1.310 2.216
C 1.860 -0.865 0.385
H 3.295 -1.999 3.049
H 2.345 -2.856 1.124
H 0.296 1.903 -3.475
C 0.334 -0.998 2.427
C -0.234 -2.298 0.133
C -2.017 2.273 -1.243
O 1.718 0.117 -2.713
H -0.722 0.059 -0.716
H -0.985 -2.630 -0.583
H 0.247 -3.179 0.556
C 2.644 -0.003 2.455
H 1.281 -1.981 -1.347
C 1.349 -0.164 1.653
SMILES: O=C(Nc1cc(C(F)F)co1)N[C@@H]1CSC[C@H]2CCC[C@H]21